Distorted molecules, computed positions (Å) and forces (eV/Å, ±0.009). Atoms in the order of the SMILES, hydrogens last

**COC(Cc1ccc(Cl)cc1)(OC)SC**

Energy above the relaxed shape: 8.47 eV

| atom | x (Å) | y (Å) | z (Å) | Fx (eV/Å) | Fy (eV/Å) | Fz (eV/Å) |
| --- | --- | --- | --- | --- | --- | --- |
| C1 | 3.51 | 0.77 | 0.10 | -3.22 | 5.60 | 5.95 |
| O2 | 2.44 | 0.32 | 1.09 | 2.89 | 0.06 | -0.92 |
| C3 | 1.17 | 0.38 | 0.54 | 3.83 | -10.61 | 5.12 |
| C4 | 1.08 | -0.42 | -0.65 | -3.56 | -8.60 | 1.92 |
| C5 | -0.41 | -0.86 | -1.03 | 1.48 | 1.62 | -0.75 |
| C6 | -0.83 | -2.23 | -0.91 | -3.16 | 2.35 | -1.25 |
| C7 | -2.21 | -2.53 | -1.31 | 7.11 | 14.89 | -0.81 |
| C8 | -2.95 | -1.29 | -1.80 | -1.57 | -8.11 | 1.10 |
| Cl9 | -4.64 | -1.79 | -2.21 | 0.86 | 0.81 | 0.10 |
| C10 | -2.49 | -0.09 | -1.98 | 0.30 | 3.75 | -0.55 |
| C11 | -1.18 | 0.19 | -1.60 | -0.31 | -3.74 | 0.89 |
| O12 | 0.68 | 1.44 | 0.52 | -5.73 | 13.57 | -0.85 |
| C13 | 0.87 | 2.53 | 1.64 | 2.19 | -6.69 | 1.90 |
| S14 | 0.25 | -0.67 | 2.02 | 7.69 | -2.63 | 0.20 |
| C15 | -1.27 | -0.23 | 2.02 | 0.96 | 6.68 | -16.83 |
| H16 | 4.31 | 1.09 | 0.79 | 0.05 | -0.79 | -0.65 |
| H17 | 3.70 | 0.11 | -0.59 | 1.16 | -3.53 | -3.56 |
| H18 | 3.09 | 1.77 | -0.26 | 0.65 | -1.28 | -0.39 |
| H19 | 1.46 | 0.14 | -1.33 | 2.55 | 3.29 | -5.39 |
| H20 | 1.66 | -1.56 | -0.61 | -1.11 | 3.69 | 0.34 |
| H21 | -0.11 | -2.87 | -0.47 | 0.24 | -1.06 | 0.28 |
| H22 | -2.55 | -3.35 | -1.22 | -4.97 | -10.66 | 0.86 |
| H23 | -3.15 | 0.69 | -2.38 | 0.47 | -0.48 | 0.16 |
| H24 | -0.80 | 1.13 | -1.75 | 1.01 | 1.91 | -0.11 |
| H25 | 1.96 | 2.65 | 1.61 | -0.55 | 0.38 | 0.30 |
| H26 | 0.60 | 1.91 | 2.66 | 0.56 | 1.86 | -2.60 |
| H27 | 0.33 | 3.36 | 1.43 | -1.76 | 1.91 | -0.91 |
| H28 | -1.39 | 0.81 | 1.64 | 0.01 | 0.16 | 1.30 |
| H29 | -1.89 | -0.62 | 1.22 | -0.02 | -0.95 | -0.10 |
| H30 | -1.65 | -0.43 | 2.74 | -8.07 | -3.41 | 15.26 |

**C=C[C@H](F)N/C=C\N**

Energy above the relaxed shape: 0.58 eV

| atom | x (Å) | y (Å) | z (Å) | Fx (eV/Å) | Fy (eV/Å) | Fz (eV/Å) |
| --- | --- | --- | --- | --- | --- | --- |
| C1 | -0.08 | -2.80 | 1.61 | -0.03 | 0.05 | -0.01 |
| C2 | 0.47 | -1.63 | 1.31 | 0.78 | 0.01 | -0.06 |
| C3 | -0.32 | -0.38 | 1.06 | 5.93 | 1.11 | -0.36 |
| F4 | -1.52 | -0.61 | 1.24 | -8.07 | -1.56 | 1.13 |
| N5 | -0.07 | 0.11 | -0.24 | 0.67 | 0.38 | -0.74 |
| C6 | -0.68 | 1.36 | -0.57 | 0.06 | -0.18 | 0.03 |
| C7 | -0.14 | 2.14 | -1.51 | -0.02 | 0.05 | -0.01 |
| N8 | 0.99 | 1.79 | -2.25 | 0.02 | 0.00 | -0.01 |
| H9 | 0.53 | -3.68 | 1.77 | -0.03 | 0.01 | 0.00 |
| H10 | -1.15 | -2.91 | 1.71 | 0.00 | -0.03 | 0.01 |
| H11 | 1.54 | -1.52 | 1.22 | 0.03 | -0.09 | 0.01 |
| H12 | -0.07 | 0.40 | 1.78 | 0.74 | 0.21 | 0.00 |
| H13 | -0.22 | -0.61 | -0.94 | -0.01 | 0.01 | -0.01 |
| H14 | -1.60 | 1.63 | -0.08 | -0.04 | 0.05 | 0.01 |
| H15 | -0.62 | 3.06 | -1.79 | 0.01 | -0.01 | 0.00 |
| H16 | 1.54 | 2.57 | -2.56 | -0.01 | 0.00 | 0.00 |
| H17 | 1.56 | 1.10 | -1.79 | -0.03 | 0.00 | 0.01 |